Calculated vibrations (isolated molecules, harmonic):

O=C(O)COC(=O)OCc1ccc([N+](=O)[O-])cc1, C10H9NO7

Harmonic vibrations (cm^-1): 14, 23, 33, 53, 56, 57, 98, 119, 179, 218, 258, 285, 307, 334, 374, 396, 416, 429, 499, 512, 528, 589, 639, 640, 649, 677, 710, 713, 768, 800, 822, 852, 870, 881, 883, 923, 986, 998, 1018, 1036, 1041, 1061, 1123, 1133, 1160, 1190, 1198, 1243, 1289, 1305, 1313, 1338, 1347, 1353, 1387, 1415, 1444, 1452, 1471, 1500, 1536, 1588, 1653, 1658, 1808, 1849, 3092, 3093, 3152, 3156, 3190, 3203, 3237, 3237, 3777
Zero-point energy: 512.2 kJ/mol
Entropy at 298.15 K (vibrations below 60 cm^-1 counted as 60): 546.0 J/(mol K)
Rotational constants (GHz): 1.075, 0.156, 0.150

O=C(OCB(O)O)OCC1CC1, C6H11BO5

Harmonic vibrations (cm^-1): 25, 38, 61, 75, 91, 114, 163, 222, 257, 288, 306, 394, 444, 450, 492, 586, 600, 647, 722, 780, 806, 811, 822, 853, 906, 924, 944, 987, 1000, 1028, 1037, 1055, 1060, 1080, 1145, 1152, 1204, 1219, 1225, 1250, 1268, 1323, 1347, 1391, 1423, 1447, 1472, 1477, 1485, 1495, 1522, 1804, 3062, 3078, 3106, 3136, 3147, 3152, 3193, 3234, 3247, 3838, 3861
Zero-point energy: 483.1 kJ/mol
Entropy at 298.15 K (vibrations below 60 cm^-1 counted as 60): 473.7 J/(mol K)
Rotational constants (GHz): 2.699, 0.333, 0.320

O=C(OCC1CC1)OC[C@@H]1CO1, C8H12O4

Harmonic vibrations (cm^-1): 36, 46, 62, 71, 95, 115, 231, 246, 279, 328, 348, 384, 407, 490, 628, 694, 783, 802, 816, 836, 853, 883, 898, 926, 952, 957, 1003, 1026, 1044, 1057, 1087, 1110, 1139, 1146, 1161, 1173, 1198, 1206, 1224, 1230, 1279, 1297, 1310, 1324, 1385, 1407, 1447, 1466, 1478, 1498, 1501, 1522, 1538, 1792, 3080, 3090, 3125, 3138, 3139, 3148, 3156, 3156, 3178, 3227, 3237, 3252
Zero-point energy: 521.2 kJ/mol
Entropy at 298.15 K (vibrations below 60 cm^-1 counted as 60): 461.1 J/(mol K)
Rotational constants (GHz): 2.682, 0.394, 0.380

O=C(OCC1CCC1)OCC1CCC1, C11H18O3

Harmonic vibrations (cm^-1): 19, 39, 50, 74, 80, 87, 143, 167, 174, 225, 250, 315, 326, 361, 420, 520, 592, 623, 636, 741, 770, 771, 778, 798, 810, 899, 903, 910, 919, 939, 940, 956, 967, 977, 979, 995, 1002, 1078, 1108, 1125, 1138, 1157, 1169, 1196, 1207, 1208, 1249, 1254, 1258, 1260, 1263, 1267, 1273, 1277, 1279, 1293, 1311, 1320, 1333, 1373, 1395, 1417, 1439, 1484, 1485, 1490, 1492, 1496, 1511, 1519, 1522, 1794, 3049, 3051, 3056, 3062, 3067, 3068, 3069, 3071, 3073, 3082, 3105, 3118, 3119, 3123, 3128, 3128, 3136, 3139
Zero-point energy: 737.1 kJ/mol
Entropy at 298.15 K (vibrations below 60 cm^-1 counted as 60): 505.1 J/(mol K)
Rotational constants (GHz): 1.823, 0.251, 0.239

O=C(OCCCO)OC[N+](=O)[O-], C5H9NO6

Harmonic vibrations (cm^-1): 24, 36, 50, 58, 106, 123, 159, 216, 251, 263, 332, 351, 378, 426, 530, 572, 592, 705, 736, 798, 804, 893, 918, 950, 984, 1020, 1096, 1109, 1118, 1134, 1213, 1225, 1259, 1291, 1309, 1312, 1331, 1387, 1399, 1417, 1436, 1461, 1473, 1477, 1518, 1532, 1642, 1830, 3025, 3055, 3070, 3086, 3109, 3125, 3149, 3207, 3865
Zero-point energy: 424.3 kJ/mol
Entropy at 298.15 K (vibrations below 60 cm^-1 counted as 60): 471.9 J/(mol K)
Rotational constants (GHz): 2.920, 0.358, 0.350

O=C(OCCCO)OCc1ccc([N+](=O)[O-])cc1, C11H13NO6

Harmonic vibrations (cm^-1): 3, 15, 28, 39, 52, 71, 96, 110, 155, 187, 239, 249, 272, 295, 337, 362, 376, 388, 415, 427, 476, 526, 555, 621, 639, 655, 703, 708, 759, 770, 807, 821, 852, 866, 868, 877, 924, 966, 985, 998, 1001, 1031, 1039, 1050, 1101, 1123, 1133, 1137, 1146, 1197, 1210, 1239, 1284, 1294, 1306, 1320, 1336, 1346, 1386, 1389, 1400, 1404, 1416, 1434, 1453, 1483, 1494, 1507, 1516, 1536, 1588, 1653, 1658, 1804, 3028, 3055, 3084, 3095, 3106, 3113, 3142, 3158, 3193, 3196, 3234, 3236, 3839
Zero-point energy: 636.3 kJ/mol
Entropy at 298.15 K (vibrations below 60 cm^-1 counted as 60): 559.6 J/(mol K)
Rotational constants (GHz): 0.649, 0.224, 0.190